Distorted molecules: computed positions (Å) and forces (eV/Å, ±0.009); atoms in the order of the SMILES, hydrogens last

COc1ccc(CC(=S)OC(F)(F)F)cc1

Energy above the relaxed shape: 6.706 eV

atom x y z Fx Fy Fz
C1 -0.645 3.140 2.826 -19.717 3.672 15.376
O2 0.211 2.896 2.146 14.105 -6.021 -15.278
C3 -0.137 1.920 1.169 3.627 0.245 -3.033
C4 -1.325 1.243 0.990 9.671 -1.393 -6.763
C5 -1.297 0.291 -0.187 -0.115 2.371 1.064
C6 -0.330 0.107 -1.181 -0.196 -0.223 4.937
C7 -0.385 -0.997 -2.175 -5.377 -0.375 1.171
C8 -0.158 -2.462 -1.643 0.500 5.170 -0.637
S9 -1.332 -3.383 -1.257 -1.694 -2.454 0.651
O10 1.167 -2.420 -1.383 1.321 -0.351 0.149
C11 1.784 -3.453 -0.792 -2.421 -3.619 0.420
F12 1.537 -4.615 -1.482 0.595 0.959 -0.167
F13 3.038 -3.278 -0.704 1.672 0.792 -0.180
F14 1.298 -3.747 0.423 0.135 0.907 0.105
C15 0.867 0.739 -0.750 2.003 -0.952 -5.331
C16 1.037 1.714 0.093 -6.393 0.342 5.752
H17 -0.422 3.827 3.601 0.524 1.053 0.808
H18 -1.803 3.570 2.507 2.728 -0.665 -0.512
H19 -1.086 2.239 3.475 0.707 0.882 -0.834
H20 -2.080 1.329 1.512 -7.282 0.682 4.979
H21 -2.272 -0.044 -0.232 -1.790 -1.559 -0.815
H22 -1.527 -0.855 -2.508 2.615 -0.987 -0.018
H23 0.278 -0.752 -2.894 1.998 0.389 -2.794
H24 1.717 0.677 -1.468 -0.356 -0.524 0.519
H25 1.882 2.176 0.361 3.138 1.658 0.428

Bond to hydrogen, length, relaxed length, force on H away from its neighbour:
C1–H17 1.059 1.084 1.384
C1–H18 1.276 1.092 -2.572
C1–H19 1.195 1.092 -1.379
C4–H20 0.922 1.079 8.846
C5–H21 1.032 1.083 2.233
C7–H22 1.198 1.086 -2.605
C7–H23 1.008 1.091 3.401
C15–H24 1.114 1.082 -0.577
C16–H25 1.000 1.080 3.534

FC(F)(F)c1ccc(C[C@H](Cl)C(F)(F)F)cc1

Energy above the relaxed shape: 2.101 eV

atom x y z Fx Fy Fz
F1 0.457 -3.932 2.787 0.291 1.511 0.186
C2 1.313 -2.954 2.386 2.079 -0.647 1.224
F3 2.274 -3.670 1.733 -0.697 0.911 -0.140
F4 1.998 -2.403 3.463 -1.273 -1.035 -0.568
C5 0.730 -1.824 1.610 0.713 -5.455 -5.466
C6 0.587 -2.131 0.144 0.074 1.339 3.446
C7 -0.054 -1.155 -0.589 -0.279 0.426 -0.800
C8 -0.553 0.035 -0.068 2.310 -1.231 5.011
C9 -1.122 1.070 -0.884 -2.641 2.195 -1.276
C10 -0.121 2.023 -1.625 0.907 -2.021 5.526
Cl11 0.801 2.998 -0.367 -0.490 -0.457 -0.697
C12 -0.734 2.890 -2.530 -2.571 4.091 -3.179
F13 0.137 3.645 -3.217 0.197 0.434 0.855
F14 -1.755 3.692 -2.067 1.628 -0.206 0.767
F15 -1.355 2.229 -3.456 -0.872 -2.197 -1.711
C16 -0.326 0.224 1.460 -3.071 3.062 -7.749
C17 0.229 -0.725 2.140 1.049 0.166 5.802
H18 0.953 -3.032 -0.338 0.028 0.163 0.461
H19 -0.158 -1.308 -1.652 -0.100 -0.101 -0.264
H20 -1.802 0.626 -1.669 0.825 0.319 0.572
H21 -1.830 1.708 -0.271 0.898 -0.505 -0.614
H22 0.604 1.412 -2.072 0.995 -0.505 -0.994
H23 -0.676 1.175 1.799 -0.064 0.169 0.668
H24 0.326 -0.548 3.244 0.063 -0.425 -1.059

Bond to hydrogen, length, relaxed length, force on H away from its neighbour:
C6–H18 1.085 1.079 -0.331
C7–H19 1.079 1.083 0.284
C9–H20 1.129 1.091 -1.020
C9–H21 1.133 1.090 -1.178
C10–H22 1.048 1.089 1.406
C16–H23 1.069 1.081 0.383
C17–H24 1.122 1.080 -1.103